Conformers (computed, gas phase, atoms numbered as in the SMILES, hydrogens last, ±0.004 eV)

**O=C=C(COC(F)(F)F)c1ccccc1**

| conformer | shape | ΔE (eV) |
| --- | --- | --- |
| 1 | C2-C3-C4-O5 -102°; C3-C4-O5-C6 -167°; C4-O5-C6-F7 -176°; C2-C3-C10-C11 -12° | 0.000 |
| 2 | C2-C3-C4-O5 -105°; C3-C4-O5-C6 97°; C4-O5-C6-F7 -55°; C2-C3-C10-C11 163° | 0.007 |
| 3 | C2-C3-C4-O5 87°; C3-C4-O5-C6 80°; C4-O5-C6-F7 -69°; C2-C3-C10-C11 -11° | 0.094 |

**N#CC[C@@H](CO)C[N+](=O)[O-]**

| conformer | shape | ΔE (eV) |
| --- | --- | --- |
| 1 | C2-C3-C4-C5 58°; C3-C4-C5-O6 62°; C4-C5-O6-H16 -169°; C3-C4-C7-N8 62°; C4-C7-N8-O9 68° | 0.000 |
| 2 | C2-C3-C4-C5 177°; C3-C4-C5-O6 58°; C4-C5-O6-H16 167°; C3-C4-C7-N8 178°; C4-C7-N8-O9 -52° | 0.011 |
| 3 | C2-C3-C4-C5 172°; C3-C4-C5-O6 49°; C4-C5-O6-H16 85°; C3-C4-C7-N8 -67°; C4-C7-N8-O9 -90°; hydrogen bond O6-H···O9 2.12 Å | 0.017 |
| 4 | C2-C3-C4-C5 -64°; C3-C4-C5-O6 -58°; C4-C5-O6-H16 -179°; C3-C4-C7-N8 173°; C4-C7-N8-O9 113° | 0.024 |
| 5 | C2-C3-C4-C5 65°; C3-C4-C5-O6 51°; C4-C5-O6-H16 84°; C3-C4-C7-N8 -63°; C4-C7-N8-O9 87°; hydrogen bond O6-H···O10 2.13 Å | 0.046 |

**COC[C@@](O)(C#N)CC(C)=O**

| conformer | shape | ΔE (eV) |
| --- | --- | --- |
| 1 | C1-O2-C3-C4 173°; O2-C3-C4-O5 178°; C3-C4-O5-H17 -174°; C3-C4-C8-C9 177°; C4-C8-C9-C10 158°; hydrogen bond O5-H···O11 1.94 Å | 0.000 |
| 2 | C1-O2-C3-C4 -172°; O2-C3-C4-O5 72°; C3-C4-O5-H17 -175°; C3-C4-C8-C9 178°; C4-C8-C9-C10 162°; hydrogen bond O5-H···O11 1.94 Å | 0.036 |
| 3 | C1-O2-C3-C4 175°; O2-C3-C4-O5 -53°; C3-C4-O5-H17 43°; C3-C4-C8-C9 67°; C4-C8-C9-C10 102°; hydrogen bond O5-H···O2 2.14 Å | 0.060 |
| 4 | C1-O2-C3-C4 -171°; O2-C3-C4-O5 76°; C3-C4-O5-H17 -92°; C3-C4-C8-C9 73°; C4-C8-C9-C10 -135°; hydrogen bond O5-H···O11 1.84 Å | 0.066 |

**COC(=O)CS(=O)(=O)NCSC**

| conformer | shape | ΔE (eV) |
| --- | --- | --- |
| 1 | C1-O2-C3-O4 2°; O2-C3-C5-S6 119°; C3-C5-S6-O7 -51°; C5-S6-N9-C10 65°; S6-N9-C10-S11 155° | 0.000 |
| 2 | C1-O2-C3-O4 1°; O2-C3-C5-S6 118°; C3-C5-S6-O7 -49°; C5-S6-N9-C10 -98°; S6-N9-C10-S11 -115° | 0.031 |
| 3 | C1-O2-C3-O4 2°; O2-C3-C5-S6 112°; C3-C5-S6-O7 -176°; C5-S6-N9-C10 -104°; S6-N9-C10-S11 173° | 0.063 |

**CP(C)OC(=O)C#CCC(=O)c1nc([C@@](C)(N)[N+](=O)[O-])ns1**

| conformer | shape | ΔE (eV) |
| --- | --- | --- |
| 1 | C1-P2-O4-C5 -178°; P2-O4-C5-O6 9°; C8-C9-C10-O11 125°; C9-C10-C12-N13 -3°; N13-C14-C15-C16 17° | 0.000 |
| 2 | C1-P2-O4-C5 77°; P2-O4-C5-O6 -8°; C8-C9-C10-O11 -4°; C9-C10-C12-N13 -3°; N13-C14-C15-C16 -178° | 0.008 |
| 3 | C1-P2-O4-C5 177°; P2-O4-C5-O6 -8°; C8-C9-C10-O11 5°; C9-C10-C12-N13 3°; N13-C14-C15-C16 11° | 0.030 |
| 4 | C1-P2-O4-C5 77°; P2-O4-C5-O6 -8°; C8-C9-C10-O11 0°; C9-C10-C12-N13 1°; N13-C14-C15-C16 12° | 0.038 |
| 5 | C1-P2-O4-C5 -51°; P2-O4-C5-O6 -1°; C8-C9-C10-O11 -2°; C9-C10-C12-N13 -2°; N13-C14-C15-C16 -179° | 0.091 |

**C[Si](C)(C)CC(=N)c1ccncc1**

| conformer | shape | ΔE (eV) |
| --- | --- | --- |
| 1 | C1-Si2-C5-C6 -58°; Si2-C5-C6-N7 -91°; C5-C6-C8-C9 15° | 0.000 |
| 2 | C1-Si2-C5-C6 -180°; Si2-C5-C6-N7 -88°; C5-C6-C8-C9 5° | 0.000 |
| 3 | C1-Si2-C5-C6 -179°; Si2-C5-C6-N7 87°; C5-C6-C8-C9 -1° | 0.001 |
| 4 | C1-Si2-C5-C6 -59°; Si2-C5-C6-N7 -90°; C5-C6-C8-C9 -160° | 0.001 |
| 5 | C1-Si2-C5-C6 175°; Si2-C5-C6-N7 -97°; C5-C6-C8-C9 42° | 0.038 |